## Bond dissociation enthalpies of NC(COC(=O)OC(=O)c1ncns1)N(CO)c1ncc[nH]1, calculated (gas phase, 298.15 K, ±3 kJ/mol)

bond: radicals formed, bond dissociation enthalpy (kJ/mol)
C-N: N[CH]COC(=O)OC(=O)c1ncns1 + OC[N]c1ncc[nH]1, 284
C-N: NC(COC(=O)OC(=O)c1ncns1)[N]c1ncc[nH]1 + [CH2]O, 311
C-N: amino radical ([NH2]) + O=C(OC[CH]N(CO)c1ncc[nH]1)OC(=O)c1ncns1, 349
N-H: NC(COC(=O)OC(=O)c1ncns1)N(CO)C1=NC=C[N]1 + hydrogen atom ([H]), 355
C-C: N[CH]N(CO)c1ncc[nH]1 + [CH2]OC(=O)OC(=O)c1ncns1, 368
C-H: N[C](COC(=O)OC(=O)c1ncns1)N(CO)c1ncc[nH]1 + hydrogen atom ([H]), 380
C-O: NC(COC([O])=O)N(CO)c1ncc[nH]1 + O=[C]c1ncns1, 392
C-O: [CH2]C(N)N(CO)c1ncc[nH]1 + [O]C(=O)OC(=O)c1ncns1, 393
C-H: NC(COC(=O)OC(=O)c1ncns1)N([CH]O)c1ncc[nH]1 + hydrogen atom ([H]), 400
C-O: [CH2]N(c1ncc[nH]1)C(N)COC(=O)OC(=O)c1ncns1 + hydroxyl radical ([OH]), 400
C-O: NC(CO[C]=O)N(CO)c1ncc[nH]1 + [O]C(=O)c1ncns1, 405
C-O: NC(C[O])N(CO)c1ncc[nH]1 + O=[C]OC(=O)c1ncns1, 421
C-H: NC([CH]OC(=O)OC(=O)c1ncns1)N(CO)c1ncc[nH]1 + hydrogen atom ([H]), 425
C-C: NC(COC(=O)O[C]=O)N(CO)c1ncc[nH]1 + [c]1ncns1, 437
N-H: [NH]C(COC(=O)OC(=O)c1ncns1)N(CO)c1ncc[nH]1 + hydrogen atom ([H]), 438
C-N: NC(COC(=O)OC(=O)c1ncns1)[N]CO + [c]1ncc[nH]1, 468
O-H: NC(COC(=O)OC(=O)c1ncns1)N(C[O])c1ncc[nH]1 + hydrogen atom ([H]), 471
C-H: NC(COC(=O)OC(=O)c1n[c]ns1)N(CO)c1ncc[nH]1 + hydrogen atom ([H]), 479
C-H: NC(COC(=O)OC(=O)c1ncns1)N(CO)c1n[c]c[nH]1 + hydrogen atom ([H]), 494
C-H: NC(COC(=O)OC(=O)c1ncns1)N(CO)c1nc[c][nH]1 + hydrogen atom ([H]), 505